Distorted molecules: calculated positions (Å) and forces (kcal/mol/Å, ±0.2); atoms in the order of the SMILES, hydrogens last

C[C@@H]1CC[C@@H](C(F)F)C1=O:

Energy above the relaxed shape: 175.0 kcal/mol

atom x y z Fx Fy Fz
C1 2.342 -0.949 -0.328 -74.4 346.0 -107.4
C2 0.924 -0.749 0.134 72.3 65.8 -140.0
C3 -0.206 -1.243 -0.763 24.3 -53.4 -57.9
C4 -1.511 -0.595 -0.229 -8.2 -51.5 -28.7
C5 -0.879 0.600 -0.018 63.8 376.1 -13.8
C6 -1.417 1.767 1.089 -41.7 -111.1 -92.0
F7 -1.399 0.946 2.148 -18.9 24.0 49.6
F8 -2.714 2.021 0.632 2.2 -2.4 29.4
C9 0.683 0.743 0.268 -119.6 -123.8 -6.3
O10 1.257 1.642 0.738 42.6 51.1 10.7
H11 2.600 -1.769 -0.367 99.8 -339.1 -30.6
H12 2.566 -0.308 -1.579 -25.6 -54.3 69.6
H13 3.178 -0.399 0.016 2.2 22.7 41.7
H14 1.010 -1.083 1.030 -17.3 -56.2 142.6
H15 -0.328 -2.311 -0.865 6.2 -14.5 19.1
H16 0.127 -1.104 -1.944 -28.2 19.1 66.3
H17 -1.740 -0.836 0.842 -12.5 -28.8 -29.0
H18 -2.305 -0.554 -1.031 12.5 -7.6 35.3
H19 -0.848 1.605 -0.921 -9.0 -76.3 29.2
H20 -1.016 2.734 1.192 29.6 14.3 12.3

CC(=O)O[C@@H](C)C1CCC1:

Energy above the relaxed shape: 145.6 kcal/mol

atom x y z Fx Fy Fz
C1 1.119 -1.965 -2.851 68.3 -106.2 -2.6
C2 0.321 -0.904 -2.349 -25.0 -83.0 145.0
O3 -0.534 -0.400 -2.905 -87.8 101.1 -104.7
O4 0.172 -0.939 -0.924 80.5 3.8 -37.9
C5 -0.562 0.093 -0.366 -46.0 -230.1 214.2
C6 -1.982 -0.608 -0.095 3.1 11.1 -146.5
C7 -0.043 0.269 1.171 68.7 -19.0 -52.6
C8 -0.628 1.462 2.000 152.4 -79.9 13.8
C9 0.955 1.847 2.389 -37.0 -135.2 28.8
C10 1.538 0.964 1.115 -238.4 101.9 69.9
H11 2.147 -1.820 -2.384 -20.8 -13.0 -28.1
H12 1.035 -1.938 -3.951 16.5 1.6 13.7
H13 0.825 -3.238 -2.578 8.9 98.2 -6.7
H14 -0.678 0.884 -0.831 -14.6 171.9 -108.8
H15 -2.395 -0.900 -1.232 21.7 28.3 45.0
H16 -2.067 -1.647 0.126 12.7 -6.9 44.1
H17 -2.698 0.125 0.123 -28.9 10.4 32.5
H18 0.057 -0.818 1.634 -14.0 56.5 -16.0
H19 -0.898 2.152 1.364 -55.1 82.4 -67.2
H20 -1.198 1.155 2.791 -40.4 -1.5 40.7
H21 1.193 2.838 2.543 15.5 45.9 4.8
H22 1.053 1.189 3.407 9.4 41.6 -53.4
H23 2.258 0.364 1.098 141.6 -106.3 10.9
H24 1.442 1.577 0.284 8.7 26.6 -38.8

C/N=C(\S)CSC:

Energy above the relaxed shape: 69.0 kcal/mol

atom x y z Fx Fy Fz
C1 -1.728 -1.965 -0.096 14.3 62.3 99.5
N2 -0.937 -0.783 0.617 -382.6 -95.8 35.1
C3 0.160 -0.683 0.475 359.4 72.6 -47.0
S4 1.171 -1.629 -0.807 2.1 7.0 13.9
C5 0.924 0.495 1.227 -16.6 -44.9 -82.2
S6 1.654 1.607 0.071 70.0 24.5 10.8
C7 0.348 2.304 -0.838 -108.6 -186.7 140.0
H8 -2.756 -1.722 0.106 -6.4 -7.3 -12.7
H9 -1.348 -1.948 -1.023 10.6 2.6 -88.5
H10 -1.404 -2.877 0.347 -0.1 -14.7 15.7
H11 2.149 -0.699 -0.881 -6.1 -4.1 2.1
H12 0.266 0.963 1.850 -44.7 26.0 35.8
H13 1.660 0.022 1.780 43.8 -11.5 23.0
H14 0.467 2.892 -1.533 59.4 144.8 -155.5
H15 -0.081 1.379 -1.357 -2.0 28.3 11.8
H16 -0.453 2.698 -0.193 7.5 -2.9 -1.9

C(=C\C1CCC1)/c1cccs1:

Energy above the relaxed shape: 14.0 kcal/mol

atom x y z Fx Fy Fz
C1 -1.014 -0.112 0.028 -1.8 0.9 6.7
C2 0.312 0.052 -0.072 -8.3 -7.8 -36.1
C3 1.005 -0.128 -1.428 138.1 48.4 177.5
C4 2.075 1.021 -1.739 -17.6 -10.6 -17.8
C5 3.031 -0.071 -2.261 -1.8 0.5 2.9
C6 2.295 -1.072 -1.347 -18.7 -0.4 -19.8
C7 -1.803 0.018 1.241 -1.7 -0.3 -0.4
C8 -3.162 -0.140 1.354 1.1 0.1 0.6
C9 -3.641 0.048 2.677 0.3 0.1 0.9
C10 -2.637 0.346 3.553 -1.0 0.0 -0.6
S11 -1.111 0.401 2.776 -0.3 -0.2 -0.4
H12 -1.582 -0.369 -0.859 -0.7 0.1 -0.1
H13 0.886 0.311 0.816 4.4 -1.0 -7.1
H14 0.417 -0.327 -2.159 -87.4 -29.5 -108.0
H15 2.484 1.506 -0.851 -7.2 -4.9 2.5
H16 1.719 1.783 -2.428 4.5 2.7 -1.7
H17 4.098 0.069 -2.112 1.0 0.1 0.3
H18 2.844 -0.287 -3.313 0.0 0.0 0.4
H19 2.758 -1.114 -0.360 -8.0 3.9 1.1
H20 2.123 -2.085 -1.704 5.1 -2.1 -0.8
H21 -3.788 -0.384 0.509 -0.3 -0.1 -0.4
H22 -4.678 -0.035 2.966 0.4 0.1 0.0
H23 -2.711 0.538 4.610 0.0 0.0 0.4

O=C(O)CCO/C=C/F:

Energy above the relaxed shape: 3.2 kcal/mol

atom x y z Fx Fy Fz
O1 1.552 -2.052 0.845 -15.7 5.6 -7.2
C2 0.513 -2.304 0.264 45.0 -10.9 16.9
O3 0.168 -3.581 0.041 -35.2 14.5 -18.1
C4 -0.438 -1.304 -0.268 4.7 -10.0 -20.1
C5 0.028 0.094 -0.032 -22.2 25.5 22.1
O6 -0.996 0.958 -0.578 5.1 -12.2 2.8
C7 -0.821 2.290 -0.400 23.5 -0.8 6.3
C8 0.237 2.873 0.191 -23.6 -24.4 -11.3
F9 0.289 4.189 0.253 0.0 30.3 1.5
H10 0.853 -4.133 0.381 20.4 -11.4 11.6
H11 -0.560 -1.488 -1.339 -1.5 -0.7 2.1
H12 -1.380 -1.517 0.193 -17.3 3.7 5.5
H13 0.079 0.280 1.066 6.7 -0.2 -16.8
H14 0.977 0.316 -0.511 4.0 -1.4 1.2
H15 -1.604 2.880 -0.837 -3.8 1.9 -0.9
H16 1.067 2.403 0.658 9.9 -9.5 4.5

C=C(C)[C@@H]1CN=NN1:

Energy above the relaxed shape: 7.6 kcal/mol

atom x y z Fx Fy Fz
C1 -1.642 1.414 -0.276 36.0 2.3 -30.9
C2 -0.557 0.607 -0.347 -38.4 13.6 -2.7
C3 0.335 0.548 -1.530 16.2 57.8 -6.4
C4 -0.314 -0.317 0.786 31.4 -26.0 -8.2
C5 1.099 -0.248 1.365 12.7 18.2 -58.1
N6 1.856 -1.336 0.656 5.4 23.3 25.8
N7 1.057 -2.115 0.170 -32.7 -29.3 -32.8
N8 -0.285 -1.749 0.375 27.1 21.8 36.3
H9 -1.869 2.159 -1.044 2.4 -9.4 2.9
H10 -2.246 1.429 0.578 -18.5 -1.6 25.8
H11 0.415 -0.395 -1.984 -0.5 -34.1 -9.3
H12 -0.033 1.259 -2.326 12.4 -14.5 20.9
H13 1.376 0.833 -1.220 -18.5 -2.9 -10.1
H14 -1.041 -0.213 1.542 -19.2 6.4 18.8
H15 1.138 -0.468 2.372 0.7 -9.2 50.2
H16 1.627 0.686 1.153 -5.3 -1.4 5.2
H17 -0.896 -1.985 -0.355 -11.2 -14.8 -27.4